## Acidities (calculated, isolated molecules, 298.15 K, ±0.6 kcal/mol)

### O=S(=O)(Nc1ccnnc1)c1cc2c(c3ccccc13)CCS2

ion formed: atom, deprotonation enthalpy (kcal/mol)
- O=S(=O)([N-]c1ccnnc1)c1cc2c(c3ccccc13)CCS2: N, 318.1

### CCC(C)(CCO)CC(=O)c1cc[nH]n1

- CCC(C)(CCO)CC(=O)c1cc[n-]n1: N, 330.4
- CCC(C)([CH-]C(=O)c1cc[nH]n1)CCO: C, 352.7

### CP(C)C1C(=O)OCC1C=O

- CP(C)C1C(=O)OC[C-]1C=O: C, 344.3
- CP(C)[C-]1C(=O)OCC1C=O: C, 345.1